Computed isomers (isolated molecules, 298.15 K)

C12H17NO (±0.6 kcal/mol):

isomer: ΔH relative to the lowest isomer listed (kcal/mol)
C=C[C@@H](CC#N)C[C@H](C=C)CC(C)=O: 0.0
C=C[C@H](CN)C[C@@H](C=C)c1ccco1: 13.1
C=C[C@H](C#CC)C[C@H](C=C)NC(C)=O: 21.7
C=C[C@H](OC/C=C/CC#N)C1CCC1: 30.0

C8H11NOS (±0.5 kcal/mol):

C[C@H](CS)c1ccnc(O)c1: 0.0
CC(=O)c1cc(C(C)C)sn1: 5.9
CCOc1cccnc1SC: 17.8
OCC[C@H]1Cc2cnsc2C1: 18.8
COc1cncc(CCS)c1: 22.0
N#C[C@H]1[C@H]2CC[C@H]2OC[C@H]1S: 38.0

C14H15F3N2O3 (±0.3 kcal/mol):

CC(=O)N[C@H]1C[C@@H](OC(F)(F)F)[C@@H]1NC(=O)c1ccccc1: 0.0
CC(=O)N[C@H]1C[C@H](OC(F)(F)F)[C@H]1NC(=O)c1ccccc1: 0.7
CC(=O)N[C@H]1C[C@H](OC(F)(F)F)[C@@H]1NC(=O)c1ccccc1: 1.6
CC(=O)N[C@H]1C[C@@H](OC(F)(F)F)[C@H]1NC(=O)c1ccccc1: 2.0

C15H17FO5S (±0.3 kcal/mol):

COc1ccc2c(c1C(C)=O)C[C@H](S(C)(=O)=O)[C@@]2(F)C(C)=O: 0.0
COc1ccc2c(c1C(C)=O)C[C@H](S(C)(=O)=O)[C@]2(F)C(C)=O: 0.3

C5H8ClNO4 (±0.5 kcal/mol):

CC(=O)OCNC(=O)OCCl: 0.0
NC(=O)COC(=O)OCCCl: 1.5
CC(=O)N[C@H](O)C(=O)OCCl: 7.5

C14H21N (±0.2 kcal/mol):

NC[C@@H]1CC[C@@H](Cc2ccccc2)CC1: 0.0
NC[C@@H]1CC[C@H](Cc2ccccc2)CC1: 1.6

C11H16N4O3S2 (±0.3 kcal/mol):

O=S(=O)(N[C@]12CCC[C@H]1[C@@H]1CCC[C@@H]1S2)c1nnno1: 0.0
O=S(=O)(N[C@]12CCC[C@H]1[C@H]1CCC[C@H]1S2)c1nnno1: 0.5
O=S(=O)(N[C@]12CCC[C@@H]1[C@H]1CCC[C@H]1S2)c1nnno1: 4.4
O=S(=O)(N[C@]12CCC[C@H]1[C@H]1CCC[C@@H]1S2)c1nnno1: 6.2

C3H5BO3S (±0.4 kcal/mol):

O=C[C@]1(B(O)O)CS1: 0.0
O=C=C(S)CB(O)O: 0.7